Calculated electron affinities of radicals (gas phase, 298.15 K, ±0.5 kcal/mol):

radical,anion,electron affinity (kcal/mol)
O=C=NC[CH]C(=O)O,O=C=NC[CH-]C(=O)O,54.2
[O]C(=O)CCN=C=O,O=C=NCCC(=O)[O-],87.9